Computed geometry of CCCN(C)C(=O)Cc1ccccc1, C12H17NO (gas phase, Å, at the energy minimum)

Rotational constants (GHz): 0.922, 0.568, 0.427

31
CCCN(C)C(=O)Cc1ccccc1 C12H17NO
C 2.85 -1.02 -1.17
C -1.82 -0.86 -1.07
H 0.02 1.95 -1.63
H 3.08 -1.17 -2.22
C 1.62 0.60 0.23
O 0.95 -0.72 -3.05
H 1.88 -1.14 1.47
C 1.15 -0.34 1.34
H -3.12 -2.36 -0.26
H 0.20 1.18 2.55
H -1.48 2.27 0.16
N 1.78 -0.05 -1.06
C -1.84 1.25 0.07
H -3.14 1.41 1.76
H 3.73 -0.63 -0.65
C 0.86 -0.01 -2.06
H 0.67 -0.26 3.45
H 0.92 1.43 0.14
C -0.31 0.96 -1.92
C -3.24 -0.54 0.86
C -2.76 -1.35 -0.17
H -3.96 -0.92 1.56
H 0.21 -0.80 1.04
H 2.59 1.03 0.51
H -0.73 1.03 -2.93
C -1.35 0.45 -0.96
H 2.58 -1.98 -0.73
C -2.78 0.77 0.97
H -1.45 -1.49 -1.86
H 1.89 0.91 2.95
C 0.97 0.41 2.65